Isomers of C6H9FO2 (computed, gas phase, 298.15 K, machine-learned potential, ±0.19 kcal/mol)

isomer	enthalpy above the lowest of these (kcal/mol)
CC[C@@H]1C[C@@H](F)OC1=O	0.0
CC[C@@H]1C[C@H](F)OC1=O	0.9